Computed electron affinities of radicals (isolated molecules, 298.15 K, from a machine-learned potential, ±0.5 kcal/mol):

radical: anion; electron affinity (kcal/mol)
CC(=O)[C]1C=CCC1: CC(=O)[C-]1C=CCC1; 32.9
[CH2]C(=O)C1C=CCC1: [CH2-]C(=O)C1C=CCC1; 44.2
[O]CCCC(=O)S: O=C(S)CCC[O-]; 50.3
CCC([NH])P(C[N+](=O)[O-])c1ccns1: CCC([NH-])P(C[N+](=O)[O-])c1ccns1; 52.5
CS(=O)(=O)[CH]c1ccc(F)cc1: CS(=O)(=O)[CH-]c1ccc(F)cc1; 54.4
[CH2]S(=O)(=O)Cc1ccc(F)cc1: [CH2-]S(=O)(=O)Cc1ccc(F)cc1; 56.9
O=C(S)[CH]CCO: O=C(S)[CH-]CCO; 57.4
O=C1[CH]C(F)CN1F: O=C1[CH-]C(F)CN1F; 64.0
C=CC1=Cc2cccc(Cl)c2[N]1: C=Cc1cc2cccc(Cl)c2[n-]1; 64.8
O=C([S])CCCO: O=C([S-])CCCO; 74.0